## Computed deprotonation enthalpies (gas phase, 298.15 K, ±2 kJ/mol)

### CC(=O)c1ccc(C2CC2)cn1

| ion formed | atom | deprotonation enthalpy (kJ/mol) |
| --- | --- | --- |
| [CH2-]C(=O)c1ccc(C2CC2)cn1 | C | 1523.2 |

### CC(=O)NC(Br)CCC=O

| ion formed | atom | deprotonation enthalpy (kJ/mol) |
| --- | --- | --- |
| CC(=O)NC(Br)C[CH-]C=O | C | 1414.4 |

### C#Cc1ccc(O)cc1

| ion formed | atom | deprotonation enthalpy (kJ/mol) |
| --- | --- | --- |
| C#Cc1ccc([O-])cc1 | O | 1425.7 |
| [C-]#Cc1ccc(O)cc1 | C | 1558.8 |

### CC(C=O)CCS

| ion formed | atom | deprotonation enthalpy (kJ/mol) |
| --- | --- | --- |
| CC(C=O)CC[S-] | S | 1445.8 |
| C[C-](C=O)CCS | C | 1489.4 |

### O=P(O)(O)CC1CC1

| ion formed | atom | deprotonation enthalpy (kJ/mol) |
| --- | --- | --- |
| O=P([O-])(O)CC1CC1 | O | 1388.6 |

### O=S(=O)(CF)NCS

| ion formed | atom | deprotonation enthalpy (kJ/mol) |
| --- | --- | --- |
| O=S(=O)(CF)NC[S-] | S | 1389.9 |
| O=S(=O)(CF)[N-]CS | N | 1398.3 |
| O=S(=O)([CH-]F)NCS | C | 1516.0 |

### c1nc2c(o1)NCCC2

| ion formed | atom | deprotonation enthalpy (kJ/mol) |
| --- | --- | --- |
| c1nc2c(o1)[N-]CCC2 | N | 1503.9 |

### C#CC(C)COC(C)=O

| ion formed | atom | deprotonation enthalpy (kJ/mol) |
| --- | --- | --- |
| C#CC(C)COC([CH2-])=O | C | 1536.0 |
| [C-]#CC(C)COC(C)=O | C | 1570.9 |

### N#CCC=C(c1ccc(F)cc1)C1CC1

| ion formed | atom | deprotonation enthalpy (kJ/mol) |
| --- | --- | --- |
| N#C[CH-]C=C(c1ccc(F)cc1)C1CC1 | C | 1440.3 |